**Bonds broken and formed, computed (gas phase, 298.15 K, bond dissociation enthalpies in kcal/mol, ±0.5 kcal/mol)**

OCc1cocc1Cl + S → OCS + Clc1ccoc1; broken C-C in OCc1cocc1Cl 108.2, S-H in S 90.9; formed C-S in OCS 72.8, C-H in Clc1ccoc1 121.4; ΔH 199.1 - 194.2 = 4.9 kcal/mol